**Calculated reaction thermochemistry (gas phase, 298.15 K, ±0.7 kcal/mol)**

| reaction | type | reaction enthalpy (kcal/mol) | ΔG (kcal/mol) |
| --- | --- | --- | --- |
| CN=CC(F)(F)F + [H][H] -> CNCC(F)(F)F | hydrogenation of the C=N bond | -26.1 | -17.0 |
| CN=CC(F)(F)F + ClCl -> FC(F)(F)C=NCCl + Cl | chlorination of a saturated carbon | -25.6 | -25.0 |
| ClC1CN(Cc2ccccc2)CCO1 -> C1=CN(Cc2ccccc2)CCO1 + Cl | loss of hydrogen chloride | 13.1 | 1.6 |
| ClC1CN(Cc2ccccc2)CCO1 + O[N+](=O)[O-] -> O=[N+]([O-])c1ccc(CN2CCOC(Cl)C2)cc1 + O | nitration of the aromatic ring with nitric acid | -30.9 | -29.1 |
| O=CN1CCC([N+](=O)[O-])C1 + ClCl -> O=CN1CC([N+](=O)[O-])CC1Cl + Cl | chlorination of a saturated carbon | -31.1 | -30.8 |
| O=CN1CCC([N+](=O)[O-])C1 + OO -> O=C(O)N1CCC([N+](=O)[O-])C1 + O | oxidation of the C(=O)-H group with hydrogen peroxide | -83.9 | -82.4 |